**Conformers of NC[C@H](O)Cc1ccc(Cl)cc1 (computed, isolated molecules, atoms numbered as in the SMILES, hydrogens last, ±0.004 eV)**

| conformer | shape | ΔE (eV) |
| --- | --- | --- |
| 1 | H13-N1-C2-C3 162°; N1-C2-C3-O4 -54°; C2-C3-O4-H18 37°; C2-C3-C5-C6 53°; C3-C5-C6-C7 -107°; hydrogen bond O4-H···N1 2.15 Å | 0.000 |
| 2 | H13-N1-C2-C3 -79°; N1-C2-C3-O4 -53°; C2-C3-O4-H18 38°; C2-C3-C5-C6 -63°; C3-C5-C6-C7 -73°; hydrogen bond O4-H···N1 2.16 Å | 0.002 |
| 3 | H13-N1-C2-C3 83°; N1-C2-C3-O4 40°; C2-C3-O4-H18 -26°; C2-C3-C5-C6 56°; C3-C5-C6-C7 -102°; hydrogen bond O4-H···N1 2.01 Å | 0.010 |
| 4 | H13-N1-C2-C3 162°; N1-C2-C3-O4 -53°; C2-C3-O4-H18 39°; C2-C3-C5-C6 -171°; C3-C5-C6-C7 -70°; hydrogen bond O4-H···N1 2.15 Å | 0.014 |
| 5 | H13-N1-C2-C3 84°; N1-C2-C3-O4 54°; C2-C3-O4-H18 -38°; C2-C3-C5-C6 -173°; C3-C5-C6-C7 97°; hydrogen bond O4-H···N1 2.17 Å | 0.059 |